## Bond strengths (computed, isolated molecules, 298.15 K, some bonds left out, ±0.6 kcal/mol)

### CP(C)C1CCC2CNC2S1

bond: radicals formed; bond dissociation enthalpy (kcal/mol)
- C-H: CP(C)C1CC[C]2CNC2S1 + [H]; 99.2
- C-H: CP(C)C1[CH]CC2CNC2S1 + [H]; 98.2
- C-H: CP(C)C1CCC2[CH]NC2S1 + [H]; 97.6
- C-H: CP(C)C1C[CH]C2CNC2S1 + [H]; 97.5
- C-H: [CH2]P(C)C1CCC2CNC2S1 + [H]; 97.2
- N-H: CP(C)C1CCC2C[N]C2S1 + [H]; 95.9
- C-H: CP(C)C1CCC2CN[C]2S1 + [H]; 90.0
- C-H: CP(C)[C]1CCC2CNC2S1 + [H]; 87.3
- C-P: [CH3] + C[P]C1CCC2CNC2S1; 75.6
- C-P: C[P]C + [CH]1CCC2CNC2S1; 64.9

### CP(C)C1CCCC(C(=O)Nc2ccncn2)N1

- C-N: CP(C)C1CCCC(C([NH])=O)N1 + [c]1ccncn1; 115.3
- C-H: CP(C)C1CCCC(C(=O)Nc2[c]cncn2)N1 + [H]; 115.0
- N-H: CP(C)C1CCCC(C(=O)[N]c2ccncn2)N1 + [H]; 110.4
- C-H: CP(C)C1CCCC(C(=O)Nc2ccn[c]n2)N1 + [H]; 108.7
- C-H: CP(C)C1CCCC(C(=O)Nc2c[c]ncn2)N1 + [H]; 107.5
- C-H: CP(C)C1CC[CH]C(C(=O)Nc2ccncn2)N1 + [H]; 99.9
- C-H: CP(C)C1[CH]CCC(C(=O)Nc2ccncn2)N1 + [H]; 99.3
- C-H: CP(C)C1C[CH]CC(C(=O)Nc2ccncn2)N1 + [H]; 99.0
- C-H: [CH2]P(C)C1CCCC(C(=O)Nc2ccncn2)N1 + [H]; 97.8
- N-H: CP(C)C1CCCC(C(=O)Nc2ccncn2)[N]1 + [H]; 92.9
- C-N: CP(C)C1CCCC([C]=O)N1 + [NH]c1ccncn1; 92.8
- C-H: CP(C)[C]1CCCC(C(=O)Nc2ccncn2)N1 + [H]; 87.9
- C-C: CP(C)C1CCC[CH]N1 + O=[C]Nc1ccncn1; 83.8
- C-P: [CH3] + C[P]C1CCCC(C(=O)Nc2ccncn2)N1; 74.9
- C-P: C[P]C + O=C(Nc1ccncn1)C1CCC[CH]N1; 65.0

### CP(C)C1CCCC(N)C1

- N-H: CP(C)C1CCCC([NH])C1 + [H]; 100.5
- C-H: CP(C)C1[CH]C(N)CCC1 + [H]; 99.9
- C-H: CP(C)C1CC[CH]C(N)C1 + [H]; 99.6
- C-H: CP(C)C1[CH]CCC(N)C1 + [H]; 99.2
- C-H: CP(C)C1C[CH]CC(N)C1 + [H]; 98.9
- C-H: [CH2]P(C)C1CCCC(N)C1 + [H]; 97.7
- C-H: CP(C)[C]1CCCC(N)C1 + [H]; 94.1
- C-H: CP(C)C1CCC[C](N)C1 + [H]; 91.1
- C-N: CP(C)C1C[CH]CCC1 + [NH2]; 86.7
- C-P: [CH3] + C[P]C1CCCC(N)C1; 74.5
- C-P: C[P]C + NC1C[CH]CCC1; 71.2

### CP(C)C1CCCC(S(=O)(=O)C2Cc3c[nH]cc3CO2)C1

- C-H: CP(C)C1CCCC(S(=O)(=O)C2Cc3c[nH][c]c3CO2)C1 + [H]; 121.1
- C-H: CP(C)C1CCCC(S(=O)(=O)C2Cc3[c][nH]cc3CO2)C1 + [H]; 120.6
- C-H: CP(C)C1CC[CH]C(S(=O)(=O)C2Cc3c[nH]cc3CO2)C1 + [H]; 101.4
- C-H: CP(C)C1C[CH]CC(S(=O)(=O)C2Cc3c[nH]cc3CO2)C1 + [H]; 99.8
- C-H: CP(C)C1[CH]C(S(=O)(=O)C2Cc3c[nH]cc3CO2)CCC1 + [H]; 99.6
- C-H: [CH2]P(C)C1CCCC(S(=O)(=O)C2Cc3c[nH]cc3CO2)C1 + [H]; 98.8
- C-H: CP(C)C1[CH]CCC(S(=O)(=O)C2Cc3c[nH]cc3CO2)C1 + [H]; 98.7
- C-H: CP(C)C1CCC[C](S(=O)(=O)C2Cc3c[nH]cc3CO2)C1 + [H]; 96.2
- N-H: CP(C)C1CCCC(S(=O)(=O)C2CC3=C[N]C=C3CO2)C1 + [H]; 94.9
- C-H: CP(C)[C]1CCCC(S(=O)(=O)C2Cc3c[nH]cc3CO2)C1 + [H]; 93.7
- C-H: CP(C)C1CCCC(S(=O)(=O)[C]2Cc3c[nH]cc3CO2)C1 + [H]; 92.6
- C-H: CP(C)C1CCCC(S(=O)(=O)C2[CH]c3c[nH]cc3CO2)C1 + [H]; 88.0
- C-H: CP(C)C1CCCC(S(=O)(=O)C2Cc3c[nH]cc3[CH]O2)C1 + [H]; 87.0
- C-P: [CH3] + C[P]C1CCCC(S(=O)(=O)C2Cc3c[nH]cc3CO2)C1; 75.5
- C-P: C[P]C + O=S(=O)(C1C[CH]CCC1)C1Cc2c[nH]cc2CO1; 71.5
- C-S: CP(C)C1C[CH]CCC1 + O=[S](=O)C1Cc2c[nH]cc2CO1; 70.0
- C-S: CP(C)C1CCCC([S](=O)=O)C1 + [CH]1Cc2c[nH]cc2CO1; 67.5

### CP(C)C1CCCC1(C)C#CC1([Si](C)(C)C)CC1

- C-C: [C]#CC1(C)CCCC1P(C)C + C[Si](C)(C)[C]1CC1; 130.2
- C-C: C[C]1CCCC1P(C)C + [C]#CC1([Si](C)(C)C)CC1; 117.2
- C-H: CP(C)C1CCCC1(C)C#CC1([Si](C)(C)C)[CH]C1 + [H]; 107.5
- C-H: [CH2]C1(C#CC2([Si](C)(C)C)CC2)CCCC1P(C)C + [H]; 101.2
- C-H: [CH2][Si](C)(C)C1(C#CC2(C)CCCC2P(C)C)CC1 + [H]; 101.0
- C-H: [CH2]P(C)C1CCCC1(C)C#CC1([Si](C)(C)C)CC1 + [H]; 97.3
- C-H: CP(C)C1CC[CH]C1(C)C#CC1([Si](C)(C)C)CC1 + [H]; 97.3
- C-H: CP(C)C1C[CH]CC1(C)C#CC1([Si](C)(C)C)CC1 + [H]; 96.6
- C-H: CP(C)C1[CH]CCC1(C)C#CC1([Si](C)(C)C)CC1 + [H]; 94.9
- C-Si: CP(C)C1CCCC1(C)C#C[C]1CC1 + C[Si](C)C; 93.0
- C-Si: C[Si](C)C1(C#CC2(C)CCCC2P(C)C)CC1 + [CH3]; 92.7
- C-H: CP(C)[C]1CCCC1(C)C#CC1([Si](C)(C)C)CC1 + [H]; 92.6
- C-C: CP(C)C1CCC[C]1C#CC1([Si](C)(C)C)CC1 + [CH3]; 73.7
- C-P: [CH3] + C[P]C1CCCC1(C)C#CC1([Si](C)(C)C)CC1; 73.2
- C-P: C[P]C + CC1(C#CC2([Si](C)(C)C)CC2)[CH]CCC1; 70.4

### CP(C)C1CCCC1F

- C-F: CP(C)C1[CH]CCC1 + [F]; 112.3
- C-H: CP(C)C1CC[CH]C1F + [H]; 98.4
- C-H: CP(C)C1C[CH]CC1F + [H]; 98.4
- C-H: CP(C)C1CCC[C]1F + [H]; 97.7
- C-H: [CH2]P(C)C1CCCC1F + [H]; 97.5
- C-H: CP(C)C1[CH]CCC1F + [H]; 97.3
- C-H: CP(C)[C]1CCCC1F + [H]; 92.1
- C-P: [CH3] + C[P]C1CCCC1F; 74.9
- C-P: C[P]C + FC1[CH]CCC1; 70.3